# Binding of pairs of molecules (computed, gas phase, best geometry found, against the relaxed molecules far apart, from a machine-learned potential, ±0.1 kcal/mol)

pair: binding energy (kcal/mol)
- guanidinium (NC(N)=[NH2+]) with carbon disulfide (S=C=S): 7.2